## Calculated electron affinities of radicals (isolated molecules, 298.15 K, machine-learned potential, ±3 kJ/mol)

radical,anion,electron affinity (kJ/mol)
C=CCOC(=O)c1cccc(C([O])=O)c1,C=CCOC(=O)c1cccc(C(=O)[O-])c1,370